Computed isomers (gas phase, 298.15 K, ±0.2 kcal/mol):

C7H13NO2

{"isomer": "CC(=O)N[C@H]1C[C@H](C)CO1", "relative_enthalpy_kcal_per_mol": 0.0}
{"isomer": "CC(=O)N[C@H]1C[C@@H](C)CO1", "relative_enthalpy_kcal_per_mol": 0.9}

C13H25N3

{"isomer": "C[C@H]1CCCCC[C@@H]2CCN[C@H]3CNN[C@]213", "relative_enthalpy_kcal_per_mol": 0.0}
{"isomer": "C[C@H]1CCCCC[C@H]2CCN[C@H]3CNN[C@]213", "relative_enthalpy_kcal_per_mol": 0.7}
{"isomer": "C[C@H]1CCCCC[C@H]2CCN[C@@H]3CNN[C@@]213", "relative_enthalpy_kcal_per_mol": 2.9}
{"isomer": "C[C@H]1CCCCC[C@@H]2CCN[C@H]3CNN[C@@]213", "relative_enthalpy_kcal_per_mol": 9.4}